## Calculated tautomeric equilibria (gas phase, 298.15 K, from a machine-learned potential, ±4 kJ/mol)

tautomer A	tautomer B	ΔH (A to B) (kJ/mol)	ΔG (A to B) (kJ/mol)
O=C(NC1NCC2CCSCCCC21)Oc1nnc[nH]1	OC(=NC1NCC2CCSCCCC21)Oc1nnc[nH]1	76.4	79.9
O=C(NC1NCC2CCSCCCC21)Oc1nnc[nH]1	O=C(NC1NCC2CCSCCCC21)Oc1nc[nH]n1	-0.5	0.5
O=C(NC1NCC2CCSCCCC21)Oc1nnc[nH]1	OC(=NC1NCC2CCSCCCC21)Oc1nc[nH]n1	42.4	47.4
O=C(NC1NCC2CCSCCCC21)Oc1nnc[nH]1	O=C(NC1NCC2CCSCCCC21)Oc1ncn[nH]1	-21.1	-18.6
O=C(NC1NCCCN1C(O)C1CC1)c1ccccc1	OC(=NC1NCCCN1C(O)C1CC1)c1ccccc1	49.0	48.7
O=C(NC1NCCc2cnccc21)C1CCCCC1	OC(NC1NCCc2cnccc21)=C1CCCCC1	107.7	108.2
O=C(NC1NCCc2cnccc21)C1CCCCC1	OC(=NC1NCCc2cnccc21)C1CCCCC1	59.6	61.7